**Enthalpies of isomers, computed (gas phase, 298.15 K)**

C6H9FN2O2 (±0.5 kcal/mol):

isomer	relative enthalpy (kcal/mol)
NC(=O)N1CC[C@@H](F)CC1=O	0.0
NC[C@@H]1C(=O)NC(=O)[C@H]1CF	11.0
CC(=O)N[C@@H]1C(=O)N[C@H]1CF	29.5
CC(=O)NN1C[C@@H](F)CC1=O	32.3
NC(=O)[C@@H]1CCN(F)C(=O)C1	56.3
CC(=O)N[C@@H]1CC(=O)N(F)C1	63.0
COc1nc(N(C)C)oc1F	69.6
OCc1nonc1CCCF	87.4

C12H16N2O2 (±0.3 kcal/mol):

isomer	relative enthalpy (kcal/mol)
CC(C)/C=N/OC(=O)Cc1ccc(N)cc1	0.0
CC(C)/C=N\OC(=O)Cc1ccc(N)cc1	0.3

C10H7F3N2O2 (±0.7 kcal/mol):

isomer	relative enthalpy (kcal/mol)
O=[N+]([O-])c1ccc(/N=C/C=C/C(F)(F)F)cc1	0.0
O=[N+]([O-])/C=C/C=N/c1ccc(C(F)(F)F)cc1	0.8

C11H11NO2 (±0.6 kcal/mol):

isomer	relative enthalpy (kcal/mol)
N#CCCOC(=O)Cc1ccccc1	0.0
N#CCCC(=O)OCc1ccccc1	0.1
Cc1ccc(CC(=O)OCC#N)cc1	4.2
N#Cc1ccc(C[C@@H](C=O)CO)cc1	13.5
COc1ccc(C(=O)CCC#N)cc1	13.9
C=CCC(=O)C(=O)c1ccc(N)cc1	18.0
OCc1ccc(Oc2ccccc2)[nH]1	19.9
COc1coc(Cc2ccccc2)n1	20.9
C#CCC(=O)Nc1cccc(OC)c1	39.8
C#CCNC(=O)c1cccc(OC)c1	43.7
O=[N+]([O-])c1ccc(C2=CCCC2)cc1	67.4
Cc1ccc([C@@H]2[C@@H]3[C@H]2[C@H]3[N+](=O)[O-])cc1	108.2

C10H15NS (±0.5 kcal/mol):

isomer	relative enthalpy (kcal/mol)
N[C@H]1CC[C@H](c2cccs2)CC1	0.0
C=C[C@@H](S/C=C\C#N)C(C)(C)C	31.4
CC(C)(C)[C@@H]1CN1c1cccs1	31.5
C=C[C@@H](S/C=C\CC#N)C(C)C	34.4
C=C[C@@H](CC#N)C[C@H](C=C)SC	36.0
C#CC[C@@H](C=C)S/C=C/N(C)C	80.9

C14H22F2N6O2 (±0.3 kcal/mol):

isomer	relative enthalpy (kcal/mol)
CC(=O)Nc1cc(NC[C@@H]2CCCN(C(F)F)[C@@H](NO)C2)cnn1	0.0
CC(=O)Nc1cc(NC[C@@H]2CCCN(C(F)F)[C@H](NO)C2)cnn1	1.9

C11H9ClN2O (±0.2 kcal/mol):

isomer	relative enthalpy (kcal/mol)
N#Cc1ccc([C@@H]2NC(=O)[C@H]2CCl)cc1	0.0
N#Cc1ccc([C@@H]2NC(=O)[C@@H]2CCl)cc1	0.6

C12H15F3O (±0.3 kcal/mol):

isomer	relative enthalpy (kcal/mol)
C=C[C@@H]1C[C@@]2(C(C)=O)CC[C@H](C(F)(F)F)[C@@H]12	0.0
C=C[C@@H]1C[C@@]2(C(C)=O)CC[C@@H](C(F)(F)F)[C@H]12	25.7
C=C[C@@H]1C[C@]2(C(C)=O)CC[C@@H](C(F)(F)F)[C@@H]12	28.6
C=C[C@@H]1C[C@@]2(C(C)=O)CC[C@H](C(F)(F)F)[C@H]12	34.1